Computed bond dissociation enthalpy by substituent (isolated molecules, 298.15 K, machine-learned potential, ±2 kJ/mol):

substituent      molecule                             product                                   bond dissociation enthalpy (kJ/mol)
chloro           O=C(O)c1cccc(C(=O)OCCl)c1            O=[C]c1cccc(C(=O)O)c1 + [O]CCl            400
acetoxy          CC(=O)OCOC(=O)c1cccc(C(=O)O)c1       CC(=O)OC[O] + O=[C]c1cccc(C(=O)O)c1       407
methoxy          COCOC(=O)c1cccc(C(=O)O)c1            COC[O] + O=[C]c1cccc(C(=O)O)c1            408
methylthio       CSCOC(=O)c1cccc(C(=O)O)c1            CSC[O] + O=[C]c1cccc(C(=O)O)c1            410
nitro            O=C(O)c1cccc(C(=O)OC[N+](=O)[O-])c1  O=[C]c1cccc(C(=O)O)c1 + [O]C[N+](=O)[O-]  416
acetyl           CC(=O)COC(=O)c1cccc(C(=O)O)c1        CC(=O)C[O] + O=[C]c1cccc(C(=O)O)c1        418
hydroxy          O=C(O)c1cccc(C(=O)OCO)c1             O=[C]c1cccc(C(=O)O)c1 + [O]CO             418
amino            NCOC(=O)c1cccc(C(=O)O)c1             NC[O] + O=[C]c1cccc(C(=O)O)c1             420
methylsulfonyl   CS(=O)(=O)COC(=O)c1cccc(C(=O)O)c1    CS(=O)(=O)C[O] + O=[C]c1cccc(C(=O)O)c1    420
trifluoromethyl  O=C(O)c1cccc(C(=O)OCC(F)(F)F)c1      O=[C]c1cccc(C(=O)O)c1 + [O]CC(F)(F)F      420
formyl           O=CCOC(=O)c1cccc(C(=O)O)c1           [O]CC=O + O=[C]c1cccc(C(=O)O)c1           420
ethynyl          C#CCOC(=O)c1cccc(C(=O)O)c1           C#CC[O] + O=[C]c1cccc(C(=O)O)c1           422
aminomethyl      NCCOC(=O)c1cccc(C(=O)O)c1            NCC[O] + O=[C]c1cccc(C(=O)O)c1            422
isopropyl        CC(C)COC(=O)c1cccc(C(=O)O)c1         CC(C)C[O] + O=[C]c1cccc(C(=O)O)c1         422
dimethylamino    CN(C)COC(=O)c1cccc(C(=O)O)c1         CN(C)C[O] + O=[C]c1cccc(C(=O)O)c1         423
H                COC(=O)c1cccc(C(=O)O)c1              C[O] + O=[C]c1cccc(C(=O)O)c1              423
methyl           CCOC(=O)c1cccc(C(=O)O)c1             CC[O] + O=[C]c1cccc(C(=O)O)c1             423
carboxy          O=C(O)COC(=O)c1cccc(C(=O)O)c1        [O]CC(=O)O + O=[C]c1cccc(C(=O)O)c1        425
acetamido        CC(=O)NCOC(=O)c1cccc(C(=O)O)c1       CC(=O)NC[O] + O=[C]c1cccc(C(=O)O)c1       425
methoxycarbonyl  COC(=O)COC(=O)c1cccc(C(=O)O)c1       COC(=O)C[O] + O=[C]c1cccc(C(=O)O)c1       428

substituent      molecule                              product                                     bond dissociation enthalpy (kJ/mol)
dimethylamino    CC(=O)c1nc2ccc(N(C)C)cc2[nH]1         CC(=O)C1=Nc2ccc(N(C)C)cc2[N]1 + [H]         401
amino            CC(=O)c1nc2ccc(N)cc2[nH]1             CC(=O)C1=Nc2ccc(N)cc2[N]1 + [H]             407
methylthio       CSc1ccc2nc(C(C)=O)[nH]c2c1            CSc1ccc2c(c1)[N]C(C(C)=O)=N2 + [H]          416
vinyl            C=Cc1ccc2nc(C(C)=O)[nH]c2c1           C=Cc1ccc2c(c1)[N]C(C(C)=O)=N2 + [H]         429
isopropyl        CC(=O)c1nc2ccc(C(C)C)cc2[nH]1         CC(=O)C1=Nc2ccc(C(C)C)cc2[N]1 + [H]         436
ethyl            CCc1ccc2nc(C(C)=O)[nH]c2c1            CCc1ccc2c(c1)[N]C(C(C)=O)=N2 + [H]          436
tert-butyl       CC(=O)c1nc2ccc(C(C)(C)C)cc2[nH]1      CC(=O)C1=Nc2ccc(C(C)(C)C)cc2[N]1 + [H]      437
ethynyl          C#Cc1ccc2nc(C(C)=O)[nH]c2c1           C#Cc1ccc2c(c1)[N]C(C(C)=O)=N2 + [H]         437
acetoxy          CC(=O)Oc1ccc2nc(C(C)=O)[nH]c2c1       CC(=O)Oc1ccc2c(c1)[N]C(C(C)=O)=N2 + [H]     438
chloro           CC(=O)c1nc2ccc(Cl)cc2[nH]1            CC(=O)C1=Nc2ccc(Cl)cc2[N]1 + [H]            440
hydroxymethyl    CC(=O)c1nc2ccc(CO)cc2[nH]1            CC(=O)C1=Nc2ccc(CO)cc2[N]1 + [H]            440
fluoro           CC(=O)c1nc2ccc(F)cc2[nH]1             CC(=O)C1=Nc2ccc(F)cc2[N]1 + [H]             443
H                CC(=O)c1nc2ccccc2[nH]1                CC(=O)C1=Nc2ccccc2[N]1 + [H]                443
acetyl           CC(=O)c1ccc2nc(C(C)=O)[nH]c2c1        CC(=O)C1=Nc2ccc(C(C)=O)cc2[N]1 + [H]        445
methoxycarbonyl  COC(=O)c1ccc2nc(C(C)=O)[nH]c2c1       COC(=O)c1ccc2c(c1)[N]C(C(C)=O)=N2 + [H]     446
formyl           CC(=O)c1nc2ccc(C=O)cc2[nH]1           CC(=O)C1=Nc2ccc(C=O)cc2[N]1 + [H]           448
bromo            CC(=O)c1nc2ccc(Br)cc2[nH]1            CC(=O)C1=Nc2ccc(Br)cc2[N]1 + [H]            449
trifluoromethyl  CC(=O)c1nc2ccc(C(F)(F)F)cc2[nH]1      CC(=O)C1=Nc2ccc(C(F)(F)F)cc2[N]1 + [H]      451
cyano            CC(=O)c1nc2ccc(C#N)cc2[nH]1           CC(=O)C1=Nc2ccc(C#N)cc2[N]1 + [H]           454
nitro            CC(=O)c1nc2ccc([N+](=O)[O-])cc2[nH]1  CC(=O)C1=Nc2ccc([N+](=O)[O-])cc2[N]1 + [H]  455

substituent      molecule               product                           bond dissociation enthalpy (kJ/mol)
methylthio       CSCCC(C)SC             [CH2]SC + [CH2]C(C)SC             339
aminomethyl      CSCCC(C)CN             [CH2]SC + [CH2]C(C)CN             340
ethyl            CCC(C)CCSC             [CH2]C(C)CC + [CH2]SC             340
dimethylamino    CSCCC(C)N(C)C          [CH2]SC + [CH2]C(C)N(C)C          341
methylsulfonyl   CSCCC(C)S(C)(=O)=O     [CH2]SC + [CH2]C(C)S(C)(=O)=O     341
cyclopropyl      CSCCC(C)C1CC1          [CH2]SC + [CH2]C(C)C1CC1          342
chloro           CSCCC(C)Cl             [CH2]SC + [CH2]C(C)Cl             343
hydroxymethyl    CSCCC(C)CO             [CH2]SC + [CH2]C(C)CO             345
benzyl           CSCCC(C)Cc1ccccc1      [CH2]SC + [CH2]C(C)Cc1ccccc1      346
acetamido        CSCCC(C)NC(C)=O        [CH2]SC + [CH2]C(C)NC(C)=O        346
trifluoromethyl  CSCCC(C)C(F)(F)F       [CH2]SC + [CH2]C(C)C(F)(F)F       346
formyl           CSCCC(C)C=O            [CH2]SC + [CH2]C(C)C=O            347
acetoxy          CSCCC(C)OC(C)=O        [CH2]SC + [CH2]C(C)OC(C)=O        347
nitroamino       CSCCC(C)N[N+](=O)[O-]  [CH2]SC + [CH2]C(C)N[N+](=O)[O-]  348
fluoro           CSCCC(C)F              [CH2]SC + [CH2]C(C)F              348
nitro            CSCCC(C)[N+](=O)[O-]   [CH2]SC + [CH2]C(C)[N+](=O)[O-]   349
ethynyl          C#CC(C)CCSC            C#CC([CH2])C + [CH2]SC            349
methoxycarbonyl  COC(=O)C(C)CCSC        [CH2]C(C)C(=O)OC + [CH2]SC        350
hydroxy          CSCCC(C)O              [CH2]SC + [CH2]C(C)O              351
carbamoyl        CSCCC(C)C(N)=O         [CH2]SC + [CH2]C(C)C(N)=O         353